Conformers, computed (isolated molecules, atoms numbered as in the SMILES, hydrogens last, from a machine-learned potential, ±0.4 kJ/mol):

**Cc1ccc(C(=O)CC(=O)O)cc1**

conformer: shape | relative energy (kJ/mol)
- 1: C4-C5-C6-O7 1°; C5-C6-C8-C9 177°; C6-C8-C9-O10 -177°; C8-C9-O11-H21 -1°; hydrogen bond O11-H···O7 1.70 Å | 0.00
- 2: C4-C5-C6-O7 -1°; C5-C6-C8-C9 -180°; C6-C8-C9-O10 -180°; C8-C9-O11-H21 0°; hydrogen bond O11-H···O7 1.70 Å | 0.02
- 3: C4-C5-C6-O7 175°; C5-C6-C8-C9 -64°; C6-C8-C9-O10 127°; C8-C9-O11-H21 -180° | 3.57
- 4: C4-C5-C6-O7 -1°; C5-C6-C8-C9 -180°; C6-C8-C9-O10 -97°; C8-C9-O11-H21 -176° | 4.56

**Cc1ccc(C(=O)CC(=O)c2cccs2)cc1**

- 1: C4-C5-C6-O7 -180°; C5-C6-C8-C9 71°; C6-C8-C9-O10 -113°; C8-C9-C11-C12 0° | 0.00
- 2: C4-C5-C6-O7 -1°; C5-C6-C8-C9 -70°; C6-C8-C9-O10 114°; C8-C9-C11-C12 -1° | 0.08
- 3: C4-C5-C6-O7 179°; C5-C6-C8-C9 -70°; C6-C8-C9-O10 113°; C8-C9-C11-C12 -2° | 0.16
- 4: C4-C5-C6-O7 -179°; C5-C6-C8-C9 -72°; C6-C8-C9-O10 112°; C8-C9-C11-C12 1° | 0.21

**N#CC(=O)CC(=O)C(=O)O**

- 1: C2-C3-C5-C6 159°; C3-C5-C6-O7 117°; C5-C6-C8-O9 -3°; C6-C8-O10-H13 -1°; hydrogen bond O10-H···O7 2.09 Å | 0.00
- 2: C2-C3-C5-C6 -69°; C3-C5-C6-O7 -6°; C5-C6-C8-O9 -1°; C6-C8-O10-H13 0°; hydrogen bond O10-H···O7 2.08 Å | 2.28
- 3: C2-C3-C5-C6 -39°; C3-C5-C6-O7 135°; C5-C6-C8-O9 2°; C6-C8-O10-H13 -1°; hydrogen bond O10-H···O7 2.09 Å | 4.46
- 4: C2-C3-C5-C6 -168°; C3-C5-C6-O7 -118°; C5-C6-C8-O9 10°; C6-C8-O10-H13 180° | 6.32
- 5: C2-C3-C5-C6 -71°; C3-C5-C6-O7 -5°; C5-C6-C8-O9 -1°; C6-C8-O10-H13 -180° | 9.56